Conformers (computed, gas phase, atoms numbered as in the SMILES, hydrogens last, machine-learned potential, ±0.1 kcal/mol)

Cc1ccc(CNC(=O)CN(C)C)cc1:

| conformer | shape | ΔE (kcal/mol) |
| --- | --- | --- |
| 1 | C4-C5-C6-N7 103°; C5-C6-N7-C8 89°; C6-N7-C8-O9 11°; N7-C8-C10-N11 31°; C8-C10-N11-C12 -164° | 0.00 |
| 2 | C4-C5-C6-N7 108°; C5-C6-N7-C8 91°; C6-N7-C8-O9 9°; N7-C8-C10-N11 29°; C8-C10-N11-C12 -164° | 0.01 |
| 3 | C4-C5-C6-N7 99°; C5-C6-N7-C8 87°; C6-N7-C8-O9 13°; N7-C8-C10-N11 31°; C8-C10-N11-C12 73°; hydrogen bond N7-H···N11 2.20 Å | 0.05 |
| 4 | C4-C5-C6-N7 107°; C5-C6-N7-C8 91°; C6-N7-C8-O9 6°; N7-C8-C10-N11 -21°; C8-C10-N11-C12 -79° | 0.61 |

CS(=O)(=O)COC(=O)/C=C/O:

| conformer | shape | ΔE (kcal/mol) |
| --- | --- | --- |
| 1 | C1-S2-C5-O6 -68°; S2-C5-O6-C7 97°; C5-O6-C7-O8 -1°; O6-C7-C9-C10 -180°; C9-C10-O11-H19 0° | 0.00 |
| 2 | C1-S2-C5-O6 -67°; S2-C5-O6-C7 98°; C5-O6-C7-O8 1°; O6-C7-C9-C10 5°; C9-C10-O11-H19 1° | 0.33 |
| 3 | C1-S2-C5-O6 -69°; S2-C5-O6-C7 97°; C5-O6-C7-O8 -1°; O6-C7-C9-C10 2°; C9-C10-O11-H19 0° | 0.34 |
| 4 | C1-S2-C5-O6 66°; S2-C5-O6-C7 -98°; C5-O6-C7-O8 1°; O6-C7-C9-C10 179°; C9-C10-O11-H19 180° | 0.80 |
| 5 | C1-S2-C5-O6 -62°; S2-C5-O6-C7 -103°; C5-O6-C7-O8 -7°; O6-C7-C9-C10 -180°; C9-C10-O11-H19 0° | 0.99 |

OCCC[SiH2]c1ccc(Cl)cc1:

| conformer | shape | ΔE (kcal/mol) |
| --- | --- | --- |
| 1 | H13-O1-C2-C3 -163°; O1-C2-C3-C4 67°; C2-C3-C4-Si5 -70°; C3-C4-Si5-C6 -49°; C4-Si5-C6-C7 83° | 0.00 |
| 2 | H13-O1-C2-C3 -179°; O1-C2-C3-C4 62°; C2-C3-C4-Si5 -177°; C3-C4-Si5-C6 57°; C4-Si5-C6-C7 50° | 0.27 |
| 3 | H13-O1-C2-C3 179°; O1-C2-C3-C4 -62°; C2-C3-C4-Si5 179°; C3-C4-Si5-C6 61°; C4-Si5-C6-C7 -99° | 0.29 |
| 4 | H13-O1-C2-C3 67°; O1-C2-C3-C4 -63°; C2-C3-C4-Si5 -176°; C3-C4-Si5-C6 60°; C4-Si5-C6-C7 81° | 0.45 |
| 5 | H13-O1-C2-C3 -64°; O1-C2-C3-C4 -177°; C2-C3-C4-Si5 -179°; C3-C4-Si5-C6 60°; C4-Si5-C6-C7 -96° | 0.45 |

CN(C)c1ncc2cccc(C(=O)Nc3ccoc3O)c2c1CO:

| conformer | shape | ΔE (kcal/mol) |
| --- | --- | --- |
| 1 | C1-N2-C4-N5 77°; C10-C11-C12-O13 -42°; C11-C12-N14-C15 -180°; C12-N14-C15-C16 -149°; O18-C19-O20-H38 153°; hydrogen bond O20-H···O13 1.71 Å | 0.00 |
| 2 | C1-N2-C4-N5 112°; C10-C11-C12-O13 -121°; C11-C12-N14-C15 -177°; C12-N14-C15-C16 -154°; O18-C19-O20-H38 155°; hydrogen bond O20-H···O13 1.72 Å | 0.18 |
| 3 | C1-N2-C4-N5 121°; C10-C11-C12-O13 -123°; C11-C12-N14-C15 176°; C12-N14-C15-C16 -149°; O18-C19-O20-H38 156°; hydrogen bond O20-H···O13 1.71 Å | 0.45 |
| 4 | C1-N2-C4-N5 -20°; C10-C11-C12-O13 68°; C11-C12-N14-C15 -173°; C12-N14-C15-C16 154°; O18-C19-O20-H38 -161°; hydrogen bond O20-H···O13 1.70 Å | 1.07 |

O=C(O)c1ncc(C(F)(F)F)cn1:

| conformer | shape | ΔE (kcal/mol) |
| --- | --- | --- |
| 1 | O1-C2-O3-H14 180°; O1-C2-C4-N5 -180°; C6-C7-C8-F9 88°; hydrogen bond O3-H···N5 2.00 Å | 0.00 |
| 2 | O1-C2-O3-H14 0°; O1-C2-C4-N5 -180°; C6-C7-C8-F9 151° | 1.84 |

O=C(O)[C@@H](Br)CCCCO:

| conformer | shape | ΔE (kcal/mol) |
| --- | --- | --- |
| 1 | O1-C2-O3-H11 2°; O1-C2-C4-Br5 -118°; C2-C4-C6-C7 -70°; C4-C6-C7-C8 156°; C6-C7-C8-C9 -66°; hydrogen bond O10-H···O1 2.07 Å | 0.00 |
| 2 | O1-C2-O3-H11 2°; O1-C2-C4-Br5 -100°; C2-C4-C6-C7 174°; C4-C6-C7-C8 177°; C6-C7-C8-C9 57° | 0.84 |
| 3 | O1-C2-O3-H11 -3°; O1-C2-C4-Br5 112°; C2-C4-C6-C7 56°; C4-C6-C7-C8 56°; C6-C7-C8-C9 59° | 0.95 |
| 4 | O1-C2-O3-H11 3°; O1-C2-C4-Br5 -101°; C2-C4-C6-C7 175°; C4-C6-C7-C8 180°; C6-C7-C8-C9 -180° | 1.13 |
| 5 | O1-C2-O3-H11 -1°; O1-C2-C4-Br5 107°; C2-C4-C6-C7 61°; C4-C6-C7-C8 176°; C6-C7-C8-C9 65° | 1.15 |